Distorted molecules: computed positions (Å), displacements from the relaxed shape (Å), forces (eV/Å, ±0.009) and work on the way back, half of force times distance (eV); atoms in the order of the SMILES, hydrogens last

**O=CC[C@@H](CCO)Cc1ccco1**

Positions:
O1 1.25 -1.88 -0.34
C2 1.78 -0.93 0.20
C3 1.43 0.49 0.11
C4 0.07 0.94 -0.60
C5 0.22 0.99 -2.15
C6 0.90 -0.13 -2.90
O7 0.13 -1.39 -2.86
C8 -1.12 0.02 -0.22
C9 -1.21 -0.12 1.23
C10 -1.16 -1.05 2.07
C11 -1.40 -0.58 3.54
C12 -1.55 0.83 3.22
O13 -1.49 1.13 1.93
H14 2.61 -1.12 0.95
H15 2.22 1.02 -0.29
H16 1.31 0.90 1.17
H17 -0.15 1.97 -0.29
H18 0.91 1.91 -2.34
H19 -0.74 1.20 -2.55
H20 1.92 -0.34 -2.47
H21 1.09 0.13 -3.95
H22 0.30 -1.74 -2.14
H23 -1.98 0.45 -0.70
H24 -1.01 -0.99 -0.61
H25 -0.98 -2.13 1.90
H26 -1.37 -1.10 4.46
H27 -1.75 1.63 3.90

Displacements:
O1 -0.04 -0.01 0.04
C2 0.02 0.01 -0.03
C3 0.07 -0.01 -0.02
C4 -0.02 0.06 0.03
C5 -0.05 -0.01 0.00
C6 0.00 0.03 0.01
O7 0.01 -0.05 0.04
C8 0.00 0.00 0.01
C9 0.07 -0.05 -0.01
C10 0.03 0.04 -0.06
C11 -0.03 -0.06 0.11
C12 -0.01 0.02 -0.01
O13 0.00 0.03 0.02
H14 0.02 0.01 0.01
H15 -0.01 -0.01 0.00
H16 0.02 0.05 0.01
H17 0.00 0.08 0.00
H18 0.02 0.03 0.01
H19 -0.03 -0.01 0.04
H20 0.02 0.01 0.06
H21 0.09 -0.01 0.00
H22 -0.04 0.05 -0.07
H23 0.04 -0.01 -0.03
H24 0.03 0.00 0.01
H25 0.04 0.00 0.02
H26 0.00 -0.07 0.08
H27 -0.03 -0.01 0.01

Forces:
O1 0.24 0.67 0.05
C2 0.57 -1.68 1.09
C3 -3.93 1.43 1.46
C4 1.37 -1.82 -0.90
C5 2.13 1.89 0.59
C6 0.01 -1.89 0.51
O7 -1.63 6.69 -10.79
C8 1.22 0.31 0.12
C9 -1.50 6.10 -2.55
C10 0.22 -6.48 7.06
C11 0.20 4.43 -5.57
C12 0.08 -3.89 2.56
O13 0.54 -1.31 -1.09
H14 -0.49 0.14 -0.71
H15 1.85 1.12 -0.93
H16 0.47 -0.81 -1.02
H17 0.04 -0.26 0.18
H18 -1.17 -1.20 0.07
H19 -0.81 0.20 -0.63
H20 -0.74 0.17 -0.20
H21 -0.46 -0.11 0.40
H22 2.57 -5.16 10.41
H23 -0.82 0.17 0.11
H24 0.21 -0.04 -0.31
H25 -0.10 1.03 -0.37
H26 -0.02 -0.22 0.37
H27 -0.07 0.50 0.10

Work:
O1 0.01
C2 0.02
C3 0.16
C4 0.08
C5 0.06
C6 0.03
O7 0.39
C8 0.00
C9 0.19
C10 0.34
C11 0.44
C12 0.05
O13 0.03
H14 0.01
H15 0.01
H16 0.02
H17 0.01
H18 0.03
H19 0.00
H20 0.01
H21 0.02
H22 0.54
H23 0.02
H24 0.00
H25 0.01
H26 -0.02
H27 0.00

Sum of the work: 2.47 eV. Energy above the relaxed shape: 2.34 eV

**COc1ccc(C2=C[C@@H]2C(C)C)cc1**

Positions:
C1 4.20 -0.69 2.56
O2 4.18 -0.46 1.18
C3 2.95 -0.45 0.61
C4 2.91 -0.25 -0.75
C5 1.72 -0.27 -1.47
C6 0.52 -0.44 -0.77
C7 -0.73 -0.46 -1.48
C8 -1.39 -0.35 -2.59
C9 -2.25 -0.57 -1.36
C10 -3.06 0.56 -0.72
C11 -2.42 1.94 -0.90
C12 -3.31 0.31 0.75
C13 0.56 -0.65 0.62
C14 1.73 -0.68 1.27
H15 3.71 0.09 3.15
H16 3.81 -1.63 2.91
H17 5.25 -0.60 2.90
H18 3.88 -0.11 -1.27
H19 1.73 -0.08 -2.51
H20 -1.42 -0.21 -3.65
H21 -2.67 -1.52 -1.18
H22 -4.01 0.62 -1.25
H23 -1.53 1.96 -0.41
H24 -2.28 2.17 -1.95
H25 -3.09 2.70 -0.45
H26 -2.43 0.34 1.32
H27 -4.05 1.02 1.16
H28 -3.74 -0.70 0.88
H29 -0.39 -0.82 1.13
H30 1.74 -0.84 2.36

Displacements:
C1 -0.01 -0.03 -0.05
O2 0.02 -0.01 -0.03
C3 0.02 0.02 -0.02
C4 -0.01 0.02 0.01
C5 0.00 0.00 -0.03
C6 0.01 0.02 0.00
C7 0.01 -0.02 0.00
C8 0.02 -0.01 0.01
C9 -0.01 -0.04 0.00
C10 0.01 -0.02 0.02
C11 0.01 -0.01 0.01
C12 0.04 0.02 0.02
C13 0.02 0.01 0.01
C14 -0.01 -0.01 -0.04
H15 0.04 -0.03 0.01
H16 0.01 0.01 0.04
H17 -0.01 0.02 0.02
H18 0.02 0.01 0.00
H19 0.02 0.03 0.00
H20 0.01 0.00 0.01
H21 0.00 0.00 0.01
H22 0.03 0.03 0.02
H23 -0.07 -0.02 0.00
H24 -0.02 -0.02 0.01
H25 -0.03 -0.03 0.03
H26 -0.01 0.00 0.02
H27 -0.01 0.00 0.01
H28 0.03 0.00 0.02
H29 0.00 0.00 0.00
H30 0.01 -0.01 -0.02

Forces:
C1 1.77 0.83 1.39
O2 -0.28 -0.14 0.22
C3 -1.08 -0.29 -0.06
C4 1.09 0.14 -1.57
C5 -0.05 0.14 1.74
C6 -0.16 -0.12 -0.67
C7 -0.03 -0.11 0.53
C8 -0.72 -0.06 -0.07
C9 1.02 1.35 0.11
C10 0.42 0.61 -0.88
C11 -3.39 0.08 -0.96
C12 -2.02 -0.81 -0.22
C13 -1.85 -0.07 -1.28
C14 2.38 0.04 2.31
H15 -0.48 0.31 -0.27
H16 -0.27 -0.68 -0.34
H17 -0.61 -0.31 -0.52
H18 -0.70 -0.04 0.38
H19 -0.07 0.00 -0.72
H20 0.08 0.03 -0.14
H21 -0.30 -1.01 0.02
H22 -0.39 -0.22 0.06
H23 2.95 0.25 1.45
H24 0.09 0.08 -0.07
H25 0.56 -0.50 -0.39
H26 1.22 0.22 0.72
H27 0.41 -0.23 -0.13
H28 0.13 0.41 0.04
H29 0.37 0.08 -0.05
H30 -0.10 0.06 -0.62

Work:
C1 0.06
O2 0.01
C3 0.01
C4 0.01
C5 0.03
C6 0.00
C7 0.00
C8 0.01
C9 0.03
C10 0.01
C11 0.02
C12 0.05
C13 0.03
C14 0.06
H15 0.02
H16 0.01
H17 0.01
H18 0.01
H19 0.00
H20 0.00
H21 0.00
H22 0.01
H23 0.11
H24 0.00
H25 0.01
H26 0.00
H27 0.00
H28 0.00
H29 0.00
H30 -0.01

Sum of the work: 0.48 eV. Energy above the relaxed shape: 0.47 eV

**Fc1ccc([C@H]2CC[C@@H](Br)CC2)cc1**

Positions:
F1 -4.21 2.15 2.13
C2 -3.23 1.73 1.60
C3 -2.38 2.62 0.92
C4 -1.12 2.16 0.47
C5 -0.82 0.79 0.39
C6 0.38 0.35 -0.27
C7 1.28 -0.40 0.83
C8 2.54 -0.91 0.08
C9 2.35 -1.76 -1.16
Br10 1.56 -3.53 -0.52
C11 1.41 -1.12 -2.15
C12 0.14 -0.58 -1.49
C13 -1.76 -0.06 0.92
C14 -2.93 0.37 1.61
H15 -2.52 3.69 1.06
H16 -0.51 2.84 0.03
H17 0.95 1.23 -0.66
H18 1.47 0.30 1.59
H19 0.80 -1.25 1.26
H20 3.20 -1.48 0.83
H21 3.15 -0.05 -0.28
H22 3.25 -2.01 -1.59
H23 1.16 -1.77 -2.99
H24 1.94 -0.20 -2.45
H25 -0.51 0.01 -2.12
H26 -0.52 -1.43 -1.14
H27 -1.59 -1.18 0.96
H28 -3.65 -0.32 2.03

Displacements:
F1 0.11 -0.01 -0.05
C2 -0.04 0.01 0.00
C3 -0.06 -0.02 -0.13
C4 0.03 0.00 0.01
C5 0.04 -0.01 -0.01
C6 -0.03 0.04 -0.02
C7 -0.03 0.02 0.07
C8 -0.05 0.00 -0.02
C9 0.02 0.01 -0.04
Br10 -0.01 -0.03 0.06
C11 0.01 -0.04 -0.04
C12 0.02 0.02 -0.04
C13 0.02 0.03 -0.04
C14 0.02 0.01 0.04
H15 0.03 0.00 -0.04
H16 -0.06 -0.03 0.01
H17 0.00 0.05 -0.05
H18 -0.07 0.05 0.00
H19 0.03 0.02 0.08
H20 -0.01 -0.03 0.01
H21 -0.02 -0.01 -0.04
H22 -0.01 0.04 0.01
H23 -0.02 -0.02 -0.05
H24 -0.01 0.02 0.06
H25 -0.02 0.06 0.06
H26 -0.05 0.03 -0.01
H27 -0.01 -0.02 0.02
H28 0.01 0.00 0.03

Forces:
F1 -7.71 3.15 4.14
C2 7.59 -2.75 -4.57
C3 1.48 -0.45 1.22
C4 -3.12 -1.80 0.60
C5 -1.96 1.68 0.24
C6 2.69 -1.75 0.03
C7 0.20 0.07 -3.61
C8 1.56 0.13 1.72
C9 -2.97 -0.28 1.90
Br10 0.34 0.54 -0.43
C11 -0.32 1.27 0.12
C12 -1.49 -0.99 1.65
C13 -1.24 -2.22 1.73
C14 0.97 0.15 -1.25
H15 -0.28 -0.07 -0.33
H16 1.99 2.00 -1.14
H17 -0.17 -0.49 0.49
H18 0.72 0.71 0.95
H19 -0.72 -0.47 0.16
H20 -0.74 0.74 -1.19
H21 -0.24 -0.20 0.34
H22 1.96 -0.74 -0.88
H23 0.28 0.24 0.11
H24 0.04 -0.50 -0.54
H25 0.11 -0.04 -0.85
H26 0.84 0.81 -0.37
H27 -0.05 1.41 -0.33
H28 0.23 -0.13 0.08

Work:
F1 0.54
C2 0.17
C3 0.12
C4 0.04
C5 0.05
C6 0.08
C7 0.13
C8 0.06
C9 0.07
Br10 0.02
C11 0.03
C12 0.06
C13 0.08
C14 0.01
H15 0.00
H16 0.10
H17 0.02
H18 0.01
H19 0.01
H20 0.01
H21 0.00
H22 0.03
H23 0.01
H24 0.02
H25 0.03
H26 0.01
H27 0.02
H28 0.00

Sum of the work: 1.71 eV. Energy above the relaxed shape: 1.62 eV